Relaxed molecules, calculated positions (Å). Atoms in the order of the SMILES, hydrogens last

Positions:
C1 -1.700 -2.742 2.935
C2 -1.442 -1.677 2.170
N3 -0.433 -1.721 1.206
C4 -0.255 -0.645 0.523
C5 0.786 -0.642 -0.491
C6 1.132 0.382 -1.296
C7 0.525 1.737 -1.317
C8 1.127 2.693 -2.315
O9 -0.389 2.072 -0.589
H10 -2.478 -2.709 3.683
H11 -1.128 -3.649 2.813
H12 -2.006 -0.752 2.279
H13 -0.847 0.255 0.673
H14 1.320 -1.580 -0.580
H15 1.937 0.219 -2.002
H16 2.195 2.807 -2.122
H17 1.023 2.292 -3.323
H18 0.632 3.656 -2.246

Bonds of each atom but hydrogen, with their lengths:
C1: C2 1.336, H10 1.080, H11 1.079
C2: C1 1.336, N3 1.396, H12 1.089
N3: C2 1.396, C4 1.287
C4: N3 1.287, C5 1.453, H13 1.088
C5: C4 1.453, C6 1.348, H14 1.083
C6: C5 1.348, C7 1.485, H15 1.083
C7: C6 1.485, C8 1.507, O9 1.216
C8: C7 1.507, H16 1.091, H17 1.090, H18 1.085
O9: C7 1.216

Double bonds: C1=C2, N3=C4, C5=C6, C7=O9

N3=C4 E: C2 and C5 on opposite sides
C5=C6 Z: C4 and C7 on the same side

SMILES: C=C/N=C/C=C\C(C)=O

---

Positions:
O1 1.174 -0.943 -0.896
C2 0.285 0.055 -0.577
C3 -1.093 -0.152 -1.175
S4 -1.783 -1.777 -0.777
O5 0.075 0.136 0.851
C6 0.930 0.917 1.528
F7 2.205 0.587 1.340
F8 0.812 2.206 1.178
F9 0.652 0.815 2.816
H10 0.706 -1.783 -0.792
H11 0.716 0.995 -0.918
H12 -1.768 0.637 -0.856
H13 -1.008 -0.128 -2.260
H14 -1.903 -1.566 0.537

Bonds of each atom but hydrogen, with their lengths:
O1: C2 1.374, H10 0.967
C2: O1 1.374, C3 1.516, O5 1.446, H11 1.089
C3: C2 1.516, S4 1.810, H12 1.086, H13 1.089
S4: C3 1.810, H14 1.336
O5: C2 1.446, C6 1.341
C6: O5 1.341, F7 1.330, F8 1.341, F9 1.322
F7: C6 1.330
F8: C6 1.341
F9: C6 1.322

C2 [C@@H]: H11, C3, O5 clockwise seen from O1

SMILES: O[C@@H](CS)OC(F)(F)F

---

Positions:
C1 -1.625 0.094 1.621
S2 -1.428 1.298 0.303
O3 -0.207 2.092 0.614
C4 -0.857 0.088 -0.928
C5 -0.053 0.589 -2.079
C6 0.617 0.044 -1.115
C7 1.892 -0.286 -0.438
C8 1.771 -1.515 0.348
N9 1.641 -2.478 0.974
H10 -0.685 -0.434 1.765
H11 -2.422 -0.599 1.353
H12 -1.897 0.643 2.519
H13 -1.492 -0.792 -1.002
H14 -0.086 1.111 -3.017
H15 2.703 -0.389 -1.158
H16 2.130 0.535 0.240

Bonds of each atom but hydrogen, with their lengths:
C1: S2 1.796, H10 1.088, H11 1.090, H12 1.087
S2: C1 1.796, O3 1.489, C4 1.818
O3: S2 1.489
C4: S2 1.818, C5 1.491, C6 1.486, H13 1.088
C5: C4 1.491, C6 1.294, H14 1.074
C6: C4 1.486, C5 1.294, C7 1.481
C7: C6 1.481, C8 1.464, H15 1.089, H16 1.091
C8: C7 1.464, N9 1.156
N9: C8 1.156

Double bonds: S2=O3, C5=C6
Triple bond: C8#N9

SMILES: C[S@@](=O)[C@H]1C=C1CC#N

---

Positions:
C1 0.792 -3.776 -0.177
C2 0.486 -3.116 0.940
C3 1.441 -2.256 1.709
C4 1.006 -0.784 1.663
B5 1.049 -0.172 0.226
C6 0.077 0.918 -0.304
C7 0.232 1.412 -1.608
C8 -0.613 2.383 -2.125
C9 -1.642 2.884 -1.326
C10 -2.526 3.888 -1.847
N11 -3.241 4.696 -2.265
C12 -1.820 2.416 -0.021
C13 -0.968 1.442 0.474
H14 0.055 -4.363 -0.705
H15 1.794 -3.748 -0.586
H16 -0.530 -3.165 1.319
H17 2.441 -2.358 1.283
H18 1.490 -2.600 2.744
H19 1.713 -0.183 2.254
H20 0.038 -0.666 2.156
H21 1.921 -0.524 -0.516
H22 1.032 1.021 -2.224
H23 -0.488 2.754 -3.131
H24 -2.622 2.815 0.583
H25 -1.116 1.082 1.482

Bonds of each atom but hydrogen, with their lengths:
C1: C2 1.333, H14 1.080, H15 1.083
C2: C1 1.333, C3 1.498, H16 1.085
C3: C2 1.498, C4 1.536, H17 1.092, H18 1.092
C4: C3 1.536, B5 1.562, H19 1.100, H20 1.093
B5: C4 1.562, C6 1.554, H21 1.198
C6: B5 1.554, C7 1.403, C13 1.404
C7: C6 1.403, C8 1.387, H22 1.083
C8: C7 1.387, C9 1.396, H23 1.079
C9: C8 1.396, C10 1.436, C12 1.398
C10: C9 1.436, N11 1.157
N11: C10 1.157
C12: C9 1.398, C13 1.385, H24 1.080
C13: C6 1.404, C12 1.385, H25 1.081

Double bond: C1=C2
Triple bond: C10#N11
Aromatic bonds: C6:C7, C6:C13, C7:C8, C8:C9, C9:C12, C12:C13

SMILES: C=CCCBc1ccc(C#N)cc1

---

Positions:
C1 2.144 -0.429 -0.505
C2 1.863 0.977 -0.962
O3 2.627 1.600 -1.669
C4 0.591 1.618 -0.522
C5 -0.287 1.010 0.238
C6 -1.144 0.370 0.987
C7 -2.254 -0.477 0.410
C8 -2.091 -1.884 0.788
N9 -1.943 -2.987 1.098
H10 1.360 -1.102 -0.850
H11 3.104 -0.744 -0.899
H12 2.153 -0.475 0.584
H13 0.429 2.631 -0.869
H14 -1.065 0.427 2.065
H15 -3.223 -0.135 0.779
H16 -2.264 -0.404 -0.675

Bonds of each atom but hydrogen, with their lengths:
C1: C2 1.505, H10 1.089, H11 1.084, H12 1.090
C2: C1 1.505, O3 1.213, C4 1.491
O3: C2 1.213
C4: C2 1.491, C5 1.311, H13 1.083
C5: C4 1.311, C6 1.306
C6: C5 1.306, C7 1.511, H14 1.082
C7: C6 1.511, C8 1.466, H15 1.092, H16 1.087
C8: C7 1.466, N9 1.155
N9: C8 1.155

Double bonds: C2=O3, C4=C5, C5=C6
Triple bond: C8#N9

SMILES: CC(=O)C=C=CCC#N

---

Positions:
C1 -1.632 -1.692 3.826
C2 -0.452 -1.613 2.971
C3 0.528 -1.550 2.263
N4 1.687 -1.551 1.578
C5 1.746 -0.986 0.423
C6 0.661 -0.316 -0.270
C7 0.836 0.223 -1.483
C8 -0.247 0.902 -2.250
C9 0.195 2.223 -2.826
O10 1.329 2.613 -2.900
O11 -0.856 2.928 -3.289
H12 -2.014 -2.711 3.852
H13 -1.387 -1.401 4.846
H14 -2.427 -1.041 3.467
H15 2.709 -1.020 -0.079
H16 -0.298 -0.269 0.232
H17 1.810 0.175 -1.957
H18 -0.558 0.288 -3.101
H19 -1.137 1.058 -1.643
H20 -0.495 3.741 -3.663

Bonds of each atom but hydrogen, with their lengths:
C1: C2 1.459, H12 1.089, H13 1.089, H14 1.088
C2: C1 1.459, C3 1.211
C3: C2 1.211, N4 1.346
N4: C3 1.346, C5 1.287
C5: N4 1.287, C6 1.451, H15 1.087
C6: C5 1.451, C7 1.339, H16 1.083
C7: C6 1.339, C8 1.491, H17 1.084
C8: C7 1.491, C9 1.507, H18 1.094, H19 1.089
C9: C8 1.507, O10 1.201, O11 1.348
O10: C9 1.201
O11: C9 1.348, H20 0.965

Double bonds: N4=C5, C6=C7, C9=O10
Triple bond: C2#C3

N4=C5 Z: C3 and C6 on the same side
C6=C7 E: C5 and C8 on opposite sides

SMILES: CC#C/N=C\C=C\CC(=O)O